## Calculated bond lengths and angles (gas phase, atoms numbered as in the SMILES, hydrogens last)

### CP(C)[C@H]1CCCC[C@H]1CNc1ccncc1

bond: length (Å)
- C1-P2: 1.837
- P2-C3: 1.837
- P2-C4: 1.856
- C4-C5: 1.533
- C5-C6: 1.527
- C6-C7: 1.524
- C7-C8: 1.525
- C8-C9: 1.532
- C9-C10: 1.539
- C10-N11: 1.449
- N11-C12: 1.369
- C12:C13: 1.401
- C13:C14: 1.389
- C14:N15: 1.334
- N15:C16: 1.340
- C16:C17: 1.382
- C9-C4: 1.542
- C17:C12: 1.404

angle: value (degrees)
- C1-P2-C3: 98.6
- C1-P2-C4: 99.6
- C3-P2-C4: 99.8
- P2-C4-C5: 111.0
- P2-C4-C9: 113.2
- C5-C4-C9: 111.4
- C4-C5-C6: 111.7
- C5-C6-C7: 111.4
- C6-C7-C8: 110.4
- C7-C8-C9: 112.2
- C8-C9-C10: 110.9
- C8-C9-C4: 109.5
- C10-C9-C4: 113.5
- C9-C10-N11: 114.7

### CP(C)[C@H]1CCCC[C@@H]1CNc1ccncc1

bond: length (Å)
- C1-P2: 1.836
- P2-C3: 1.835
- P2-C4: 1.863
- C4-C5: 1.531
- C5-C6: 1.525
- C6-C7: 1.521
- C7-C8: 1.522
- C8-C9: 1.530
- C9-C10: 1.536
- C10-N11: 1.448
- N11-C12: 1.370
- C12:C13: 1.401
- C13:C14: 1.388
- C14:N15: 1.334
- N15:C16: 1.340
- C16:C17: 1.382
- C9-C4: 1.542
- C17:C12: 1.403

angle: value (degrees)
- C1-P2-C3: 100.1
- C1-P2-C4: 102.3
- C3-P2-C4: 101.6
- P2-C4-C5: 115.2
- P2-C4-C9: 112.6
- C5-C4-C9: 110.3
- C4-C5-C6: 111.7
- C5-C6-C7: 110.8
- C6-C7-C8: 110.7
- C7-C8-C9: 112.5
- C8-C9-C10: 109.2
- C8-C9-C4: 110.0
- C10-C9-C4: 113.6
- C9-C10-N11: 115.7

### CC(C)(CS)C1CC1

bond: length (Å)
- C1-C2: 1.524
- C2-C3: 1.531
- C2-C4: 1.535
- C4-S5: 1.815
- C2-C6: 1.520
- C6-C7: 1.502
- C7-C8: 1.504
- C8-C6: 1.503

angle: value (degrees)
- C1-C2-C3: 109.0
- C1-C2-C4: 110.3
- C1-C2-C6: 113.4
- C3-C2-C4: 106.8
- C3-C2-C6: 107.9
- C4-C2-C6: 109.2
- C2-C4-S5: 116.9
- C2-C6-C7: 122.1
- C2-C6-C8: 123.7
- C7-C6-C8: 60.1
- C6-C7-C8: 60.0
- C7-C8-C6: 60.0